Computed vibrations (isolated molecules, harmonic):

CN1C[C@@H](S(=O)(=O)Nc2ccccc2)CC[C@]1(C)C(F)(F)F, C14H19F3N2O2S:

Harmonic vibrations (cm^-1): 22, 23, 33, 53, 78, 111, 118, 138, 168, 175, 190, 221, 238, 253, 261, 283, 294, 316, 327, 342, 358, 375, 404, 414, 414, 454, 471, 485, 505, 510, 533, 550, 584, 587, 612, 625, 644, 654, 707, 743, 766, 800, 831, 848, 852, 894, 910, 916, 931, 941, 962, 986, 1007, 1018, 1034, 1044, 1051, 1056, 1105, 1110, 1119, 1141, 1157, 1174, 1178, 1185, 1192, 1201, 1220, 1228, 1242, 1251, 1254, 1272, 1297, 1304, 1331, 1346, 1348, 1352, 1388, 1392, 1400, 1415, 1418, 1437, 1472, 1488, 1496, 1505, 1508, 1512, 1518, 1523, 1527, 1533, 1641, 1651, 2966, 2987, 3049, 3056, 3061, 3062, 3099, 3102, 3109, 3120, 3138, 3150, 3165, 3169, 3190, 3199, 3213, 3226, 3581
Zero-point energy: 206.7 kcal/mol
Entropy at 298.15 K (vibrations below 60 cm^-1 counted as 60): 611.7 J/(mol K)
Rotational constants (GHz): 0.432, 0.156, 0.135

CN1C[C@@H](S(=O)(=O)Nc2nc(F)c[nH]2)N[C@@H]1C(=O)Oc1nnno1, C9H11FN8O5S:

Harmonic vibrations (cm^-1): 8, 16, 31, 40, 50, 62, 80, 96, 120, 128, 159, 167, 184, 223, 239, 256, 279, 300, 331, 336, 348, 363, 398, 427, 445, 472, 481, 496, 517, 589, 626, 635, 650, 654, 678, 689, 694, 712, 713, 718, 729, 771, 801, 808, 820, 864, 880, 915, 961, 983, 987, 994, 1023, 1040, 1045, 1048, 1070, 1105, 1119, 1133, 1144, 1165, 1184, 1186, 1219, 1265, 1269, 1297, 1304, 1336, 1345, 1354, 1357, 1396, 1405, 1408, 1429, 1432, 1466, 1474, 1496, 1507, 1515, 1558, 1606, 1607, 1636, 1860, 2981, 3061, 3084, 3092, 3095, 3143, 3159, 3308, 3533, 3569, 3570
Zero-point energy: 154.9 kcal/mol
Entropy at 298.15 K (vibrations below 60 cm^-1 counted as 60): 636.5 J/(mol K)
Rotational constants (GHz): 0.330, 0.132, 0.101